Bonds broken and formed (computed, isolated molecules, 298.15 K, bond dissociation enthalpies in kcal/mol, ±0.6 kcal/mol)

O=[N+]([O-])NC=CBr + [H][H] -> NC=CBr + O=[NH+][O-]
Broken: N-N in O=[N+]([O-])NC=CBr 33.7, H-H in [H][H] 104.1
Formed: N-H in NC=CBr 89.3, N-H in O=[NH+][O-] 70.4
ΔH = 137.8 - 159.7 = -21.9 kcal/mol

COC(=O)C=NC(=O)Cc1ccc(F)cc1 + Cl -> O=C(Cl)Cc1ccc(F)cc1 + COC(=O)C=N
Broken: C-N in COC(=O)C=NC(=O)Cc1ccc(F)cc1 77.2, Cl-H in Cl 103.0
Formed: C-Cl in O=C(Cl)Cc1ccc(F)cc1 84.2, N-H in COC(=O)C=N 92.9
ΔH = 180.2 - 177.1 = 3.1 kcal/mol

Cc1ccc2ccc(C#N)cc2n1 + CCl -> CC#N + Cc1ccc2ccc(Cl)cc2n1
Broken: C-C in Cc1ccc2ccc(C#N)cc2n1 133.4, C-Cl in CCl 83.6
Formed: C-C in CC#N 122.3, C-Cl in Cc1ccc2ccc(Cl)cc2n1 96.8
ΔH = 217.0 - 219.1 = -2.1 kcal/mol

CN(C)CC=CBr + BrBr -> BrC=CBr + CN(C)CBr
Broken: C-C in CN(C)CC=CBr 92.2, Br-Br in BrBr 46.0
Formed: C-Br in BrC=CBr 77.8, C-Br in CN(C)CBr 69.2
ΔH = 138.2 - 147.0 = -8.8 kcal/mol

O=C(NCc1ccccc1)OCO + [H][H] -> O=CNCc1ccccc1 + OCO
Broken: C-O in O=C(NCc1ccccc1)OCO 99.4, H-H in [H][H] 104.1
Formed: C-H in O=CNCc1ccccc1 94.3, O-H in OCO 105.0
ΔH = 203.5 - 199.3 = 4.2 kcal/mol

CC(=O)c1c[nH]c2cc(N)ccc12 + O -> CO + Nc1ccc2c(C=O)c[nH]c2c1
Broken: C-C in CC(=O)c1c[nH]c2cc(N)ccc12 84.2, O-H in O 118.6
Formed: C-O in CO 91.8, C-H in Nc1ccc2c(C=O)c[nH]c2c1 90.0
ΔH = 202.8 - 181.8 = 21.0 kcal/mol